**Calculated geometry (isolated molecules, Å, at the energy minimum)**

49
C15H26N4O3S
O -0.1492 0.1498 -0.3806
H 3.2960 -2.8977 -0.8928
H 1.7588 -0.3093 1.3868
H 2.0775 -1.6809 -2.0961
H -0.0153 4.2140 2.2901
N -0.4966 -1.4120 -2.2341
C -0.0121 -3.5109 -0.7135
C -1.7641 2.9807 2.0540
C 0.3284 -2.1788 -0.0366
H -1.5387 5.1006 2.4038
C -0.9147 4.6320 0.3930
O 2.8358 -4.4165 0.3233
C -0.4927 1.2398 -1.0391
N -1.2049 1.8915 1.2466
S -1.7047 -3.6353 -1.3292
H -2.4253 -1.3616 -1.3378
H -0.3041 5.5193 0.2359
H 1.5788 -2.7423 1.6077
H 3.3464 -1.0374 1.3320
C 2.4129 -0.9328 0.7777
C 1.7468 -2.3024 0.6218
H 0.6733 -3.6932 -1.5416
C -0.6091 -1.9066 1.1804
H -2.8074 3.1040 1.7516
H 0.1121 -4.3254 0.0009
C -1.1002 2.3024 -0.1355
H -0.2700 1.6784 1.5793
H -2.3054 -2.0327 -2.9944
H -1.9213 4.8402 -0.0013
H -0.4873 -0.6789 -2.9275
C 0.3158 -1.0640 -1.1280
H -0.7079 -2.8749 1.6756
H -0.0609 -1.2615 1.8701
H 2.5473 0.8320 -0.4575
H 1.6257 -0.0330 -2.4645
H 3.6864 -0.4135 -0.9049
O -0.3602 1.4357 -2.2279
N -0.2911 3.5051 -0.2948
C -1.8214 -1.9521 -2.0244
H -1.7653 2.6678 3.0971
C 1.7113 -0.7543 -1.6536
C -1.0208 4.3003 1.8734
C 2.6908 -3.2762 -0.0502
H -0.1840 3.6945 -1.2842
C 2.6612 -0.2457 -0.5738
H -1.9708 -0.3837 1.1736
H -2.6368 -1.8720 1.4260
H -2.1307 2.4593 -0.4936
N -1.9325 -1.3619 0.9169
SMILES: NC[C@@]12CSCN[C@]1(OC(=O)C1NCCCN1)CCC[C@@H]2C=O

49
C15H26N4O3S
C -2.9923 -1.9638 -1.0555
C -0.5923 -1.0085 2.8348
H 0.6194 3.5208 -0.9503
C -2.0381 -2.6711 -0.0827
H 0.4440 -3.7253 0.6815
N -1.4201 -0.4610 1.7753
S -0.4217 -2.7915 2.6722
C 0.6345 1.3503 0.7442
H -3.7274 -0.5049 0.3297
C -2.0447 -4.1463 -0.3888
C -1.8751 0.2161 -0.4796
H -0.2347 -2.9974 -1.8685
H 3.3272 4.7605 -1.4440
C 2.5612 4.4650 -0.7262
H -3.9479 -2.4920 -1.0706
H 1.9779 5.3542 -0.4824
H -1.4023 0.3405 -1.4535
C -0.9119 -0.5283 0.4430
H 0.4106 -0.5681 2.8621
C -3.2025 -0.5192 -0.6263
H -2.0341 1.2142 -0.0741
C -0.6544 -1.9958 -0.0093
C 2.0619 1.7940 0.4280
H -1.0797 -0.8145 3.7870
H 3.4935 4.6966 1.2280
C 0.0255 -2.0441 -1.4143
C 3.2291 3.8996 0.5356
N 2.2030 2.0898 -1.0028
H -3.8270 0.0056 -1.3499
N 1.4735 -1.9199 -1.5017
O -0.2008 2.0568 1.2610
H -0.4105 -1.2724 -2.0457
H 1.5957 3.4876 -2.4148
O -1.0942 -4.8495 -0.6372
H 1.5028 3.3899 1.5108
H -2.4965 -2.6012 0.9106
H -2.5926 -2.0050 -2.0713
O 0.4341 0.1036 0.3106
H 2.7340 0.9626 0.6559
H 4.1496 3.3831 0.2690
H -3.0624 -4.5822 -0.3755
C 1.6414 3.3974 -1.3317
H 1.9264 -2.7672 -1.1905
N 2.3734 2.9482 1.2393
H 1.8125 1.3450 -1.5651
H -1.6492 0.5018 1.9860
H 1.8065 -1.1655 -0.9199
H 1.2149 -2.1849 1.0634
C 0.2599 -2.7036 1.0042
SMILES: NC[C@@]12CSCN[C@]1(OC(=O)C1NCCCN1)CCC[C@H]2C=O

49
C17H25N5O2
H 3.2275 0.6874 -1.6155
H 0.8219 -1.2738 2.1053
C 1.5980 -0.9748 1.4042
H -5.4397 -1.3787 2.0906
H 4.0584 2.3559 -0.0170
C -3.0934 -1.4188 -2.9601
O 1.0149 -0.2707 -0.7806
C 2.8160 1.1763 2.1103
C 1.2716 2.0793 -0.7767
H 0.2193 2.1736 -0.5028
H -3.9669 -3.2773 -2.2091
C -2.0302 -1.0681 -1.8980
H 0.6414 1.7458 2.6915
H 4.4279 -0.1836 1.6208
C -4.6859 -1.2820 1.3197
H 2.5476 -1.3703 1.7568
H -1.5256 -0.1246 -2.1106
N 3.1862 0.4949 -0.6205
C -4.1784 -2.2049 -2.2076
H 2.6775 2.2619 2.1221
H 4.9452 1.4321 2.0932
H -2.6757 -1.9657 -3.8027
N -1.2747 0.0847 0.7958
C 4.1899 0.8775 1.5360
H -3.5253 -0.4938 -3.3429
H -3.3350 -0.2092 2.5991
H -5.1778 -2.0673 -2.6141
C -2.5264 -0.5053 0.6223
H 0.4281 -2.0962 -0.0870
C -0.8582 0.8118 1.8817
H 2.7322 0.8306 3.1430
H 1.3065 3.0448 -2.5795
C 4.2067 1.2698 0.0742
H -0.6234 0.0070 0.0219
C 1.8189 0.7705 -0.2225
H 0.9153 1.4695 -2.6885
O -1.5769 1.1363 2.8101
C -3.4989 -0.6255 1.6205
N 0.4625 1.2342 1.8417
N 1.5213 2.1276 -2.2154
C -2.8356 -1.0395 -0.6268
H -1.2532 -1.8369 -1.8509
C -4.0603 -1.6752 -0.8039
C 1.6597 0.5686 1.3079
N -4.9941 -1.8194 0.1319
H 1.8041 2.9051 -0.3024
H 5.1674 1.0354 -0.3815
C 1.3062 -1.4571 -0.0227
H 2.1634 -1.9617 -0.4610
SMILES: NC[C@@]12NCCC[C@]1(NC(=O)Nc1ccnc3c1CCC3)CCO2